Calculated geometry and vibrations of C[Si](C)(C)C[C@@H](O)c1ccc(F)cc1, C11H17FOSi (isolated molecules, Å, at the energy minimum)

Frequencies (harmonic, cm-1): 37, 46, 60, 100, 122, 150, 159, 167, 171, 186, 205, 211, 220, 254, 272, 322, 342, 402, 422, 428, 451, 539, 571, 621, 643, 666, 676, 700, 703, 722, 743, 756, 782, 826, 834, 850, 857, 862, 884, 890, 960, 982, 1027, 1034, 1047, 1106, 1139, 1174, 1211, 1232, 1264, 1286, 1289, 1292, 1296, 1316, 1321, 1380, 1408, 1451, 1456, 1458, 1460, 1461, 1471, 1472, 1477, 1551, 1644, 1658, 2999, 3018, 3025, 3026, 3026, 3068, 3104, 3107, 3108, 3111, 3111, 3117, 3176, 3190, 3214, 3215, 3821
Zero-point energy: 159.6 kcal/mol
Entropy at 298.15 K (vibrations below 60 cm^-1 counted as 60): 537.0 J/(mol K)
Rotational constants (GHz): 0.920, 0.375, 0.325

31
C11H17FOSi
C 1.909 0.429 -0.522
Si 1.234 0.523 1.218
C 1.375 -1.148 2.048
C 2.223 1.782 2.181
C -0.559 1.103 1.240
C -1.625 0.118 0.791
O -2.882 0.780 0.942
C -1.424 -0.352 -0.630
C -1.118 -1.681 -0.904
C -0.881 -2.110 -2.208
C -0.970 -1.183 -3.228
F -0.745 -1.583 -4.490
C -1.292 0.144 -2.996
C -1.519 0.552 -1.690
H 2.978 0.211 -0.500
H 1.776 1.380 -1.041
H 1.418 -0.344 -1.114
H 0.861 -1.924 1.480
H 0.950 -1.129 3.053
H 2.422 -1.445 2.136
H 3.281 1.516 2.198
H 1.880 1.855 3.214
H 2.139 2.773 1.732
H -0.638 2.003 0.623
H -0.801 1.412 2.262
H -1.597 -0.761 1.445
H -3.566 0.198 0.600
H -1.054 -2.393 -0.092
H -0.638 -3.138 -2.436
H -1.358 0.830 -3.828
H -1.777 1.583 -1.486